Reaction enthalpies from bond strengths (computed, gas phase, 298.15 K, bond dissociation enthalpies in kJ/mol, ±3 kJ/mol):

OCCC=Cc1cccc(CO)c1 + hydrogen peroxide, OO -> water, O + OCCC=Cc1cccc(C(O)O)c1
Broken: H-C in OCCC=Cc1cccc(CO)c1 353.8, O-O in hydrogen peroxide, OO 209.5
Formed: H-O in water, O 496.4, C-O in OCCC=Cc1cccc(C(O)O)c1 371.0
ΔH = 563.3 - 867.4 = -304.1 kJ/mol